## Computed electron affinities of radicals (gas phase, 298.15 K, from a machine-learned potential, ±0.02 eV)

| radical | anion | electron affinity (eV) |
| --- | --- | --- |
| C#CC[N]CN(C)C | C#CC[N-]CN(C)C | 1.283 |
| CCNC(=O)[CH]C(C)C | CCNC(=O)[CH-]C(C)C | 1.437 |
| CC([NH])=CCl | CC([NH-])=CCl | 1.552 |
| C[CH]C(=O)CCC=O | C[CH-]C(=O)CCC=O | 1.920 |
| O=C(OCO)[C](O)Br | O=C(OCO)[C-](O)Br | 1.985 |
| CC(C)(C[O])CS | CC(C)(C[O-])CS | 2.163 |
| O=C[CH]CO | O=C[CH-]CO | 2.173 |
| CCC(=O)[CH]CC=O | CCC(=O)[CH-]CC=O | 2.203 |
| CCC(=O)C[CH]C=O | CCC(=O)C[CH-]C=O | 2.241 |
| [O]CCC=O | O=CCC[O-] | 2.273 |
| C#CC[CH]C(=O)OO | C#CC[CH-]C(=O)OO | 2.337 |
| CC(C)(CO)C[S] | CC(C)(CO)C[S-] | 2.498 |
| C#CCCC(=O)O[O] | C#CCCC(=O)O[O-] | 2.629 |
| CC([S])Cl | CC([S-])Cl | 2.647 |
| CC[N]C(=O)CC(C)C | CC[N-]C(=O)CC(C)C | 2.700 |
| [C]#CCN(C)C | [C-]#CCN(C)C | 3.007 |
| [C]#CCNCN(C)C | [C-]#CCNCN(C)C | 3.024 |
| [C]#CCCC(=O)OO | [C-]#CCCC(=O)OO | 3.637 |